## Enthalpies of homolysis (calculated, isolated molecules, 298.15 K, from a machine-learned potential, ±0.02 eV)

### C=CC1CCCCC1C

| bond | radicals formed | enthalpy of homolysis (eV) |
| --- | --- | --- |
| C-C | vinyl radical ([CH]=C) + CC1[CH]CCCC1 | 4.329 |
| C-C | C=CC1[CH]CCCC1 + methyl radical ([CH3]) | 3.876 |
| C-H | [CH]=CC1CCCCC1C + hydrogen atom ([H]) | 4.812 |
| C-H | C=[C]C1CCCCC1C + hydrogen atom ([H]) | 4.670 |
| C-H | C=C[C]1CCCCC1C + hydrogen atom ([H]) | 3.676 |
| C-H | C=CC1[CH]CCCC1C + hydrogen atom ([H]) | 4.303 |
| C-H | C=CC1C[CH]CCC1C + hydrogen atom ([H]) | 4.291 |
| C-H | C=CC1CC[CH]CC1C + hydrogen atom ([H]) | 4.293 |
| C-H | C=CC1CCC[CH]C1C + hydrogen atom ([H]) | 4.295 |
| C-H | C=CC1CCCC[C]1C + hydrogen atom ([H]) | 4.242 |
| C-H | [CH2]C1CCCCC1C=C + hydrogen atom ([H]) | 4.404 |

### C#CCC(O)CCC=C

| bond | radicals formed | enthalpy of homolysis (eV) |
| --- | --- | --- |
| C-C | [C]#C + [CH2]C(O)CCC=C | 5.519 |
| C-C | C#C[CH2] + C=CCC[CH]O | 3.323 |
| C-O | C#CC[CH]CCC=C + hydroxyl radical ([OH]) | 4.245 |
| C-C | C#CC[CH]O + [CH2]CC=C | 3.825 |
| C-C | C#CCC([CH2])O + allyl radical ([CH2]C=C) | 3.305 |
| C-C | C#CCC(O)C[CH2] + vinyl radical ([CH]=C) | 4.356 |
| C-H | [C]#CCC(O)CCC=C + hydrogen atom ([H]) | 5.779 |
| C-H | C#C[CH]C(O)CCC=C + hydrogen atom ([H]) | 3.946 |
| C-H | C#CC[C](O)CCC=C + hydrogen atom ([H]) | 4.127 |
| O-H | C#CCC([O])CCC=C + hydrogen atom ([H]) | 4.671 |
| C-H | C#CCC(O)[CH]CC=C + hydrogen atom ([H]) | 4.373 |
| C-H | C#CCC(O)C[CH]C=C + hydrogen atom ([H]) | 3.691 |
| C-H | C#CCC(O)CC[C]=C + hydrogen atom ([H]) | 4.683 |
| C-H | [CH]=CCCC(O)CC#C + hydrogen atom ([H]) | 4.826 |

### ON=CBr

| bond | radicals formed | enthalpy of homolysis (eV) |
| --- | --- | --- |
| N-O | hydroxyl radical ([OH]) + [N]=CBr | 2.665 |
| C-Br | [CH]=NO + bromine atom ([Br]) | 3.263 |
| O-H | [O]N=CBr + hydrogen atom ([H]) | 3.724 |
| C-H | ON=[C]Br + hydrogen atom ([H]) | 4.636 |